# Isomers (computed, gas phase, 298.15 K, from a machine-learned potential, ±0.3 kcal/mol)

## C8H16BBrO2

isomer: ΔH relative to the lowest isomer listed (kcal/mol)
CC(C)[C@@]1(B(O)O)CCC[C@H]1Br: 0.0
CC(C)[C@@]1(B(O)O)CCC[C@@H]1Br: 1.0

## C15H27N3OS

C1CC[C@@H]2CN[C@@H]3CN[C@@H](O[C@@H]4CCSC4)[C@]23CNC1: 0.0
C1CC[C@@H]2CN[C@H]3CN[C@@H](O[C@@H]4CCSC4)[C@@]23CNC1: 4.8
C1CC[C@@H]2CN[C@@H]3CN[C@@H](O[C@@H]4CCSC4)[C@@]23CNC1: 17.8
C1CC[C@@H]2CN[C@@H]3CN[C@H](O[C@H]4CCSC4)[C@@]23CNC1: 18.6

## C11H17BN2O4

O=C[C@@H]1C[C@@H](B(O)O)CO[C@@H]1C#C[C@H]1CCNN1: 0.0
O=C[C@@H]1C[C@H](B(O)O)CO[C@@H]1C#C[C@@H]1CCNN1: 0.3
O=C[C@@H]1C[C@H](B(O)O)CO[C@H]1C#C[C@@H]1CCNN1: 1.6

## C13H21N5S2

CC(C)(C)c1nsc(/N=N/[C@@H]2CN[C@H]3SCCC[C@@H]23)n1: 0.0
CC(C)(C)c1nsc(/N=N/[C@@H]2CN[C@@H]3SCCC[C@H]32)n1: 1.0
CC(C)(C)c1nsc(/N=N/[C@@H]2CN[C@@H]3SCCC[C@@H]32)n1: 2.0

## C6H9NOS

NC(=O)[C@@H]1CCC=C1S: 0.0
NC(=O)/C(=C\S)C1CC1: 20.2
NC(=O)/C=C/[C@@H]1C[C@H]1S: 22.3
CS[C@@H]1C=C(C(N)=O)C1: 26.8
CC#C[C@@H]1N[C@H]1[S@@](C)=O: 83.9
CC#CN1C[C@@H]1[S@@](C)=O: 96.3

## C10H13F2N3O2

O=C(c1cn[nH]n1)[C@@H]1CC[C@@H](C(F)F)CCO1: 0.0
O=C(c1cn[nH]n1)[C@@H]1CC[C@H](C(F)F)CCO1: 0.6